# Calculated effects of one substituent (isolated molecules, 298.15 K, machine-learned potential, ±0.5 kcal/mol)

## Bond dissociation enthalpy

substituent	molecule	product	bond dissociation enthalpy (kcal/mol)
phenyl	OCC(O)c1ccccc1	OC[CH]c1ccccc1 + [OH]	86.9
formyl	O=CC(O)CO	O=C[CH]CO + [OH]	89.1
dimethylphosphino	CP(C)C(O)CO	CP(C)[CH]CO + [OH]	90.9
acetyl	CC(=O)C(O)CO	CC(=O)[CH]CO + [OH]	91.2
mercapto	OCC(O)S	OC[CH]S + [OH]	91.7
H	OCCO	[OH] + [CH2]CO	95.7
chloromethyl	OCC(O)CCl	OC[CH]CCl + [OH]	97.4
fluoromethyl	OCC(O)CF	OC[CH]CF + [OH]	98.2
benzyl	OCC(O)Cc1ccccc1	OC[CH]Cc1ccccc1 + [OH]	98.5
allyl	C=CCC(O)CO	C=CC[CH]CO + [OH]	98.6
hydroxymethyl	OCC(O)CO	OC[CH]CO + [OH]	99.1
hydroxy	OCC(O)O	O[CH]CO + [OH]	100.2

substituent	molecule	product	bond dissociation enthalpy (kcal/mol)
hydroxymethyl	COCCCCCCO	COC[CH]CCCCO + [H]	97.5
carbamoyl	COCCCCCC(N)=O	COC[CH]CCCC(N)=O + [H]	98.2
benzyl	COCCCCCCc1ccccc1	COC[CH]CCCCc1ccccc1 + [H]	98.6
cyano	COCCCCCC#N	COC[CH]CCCC#N + [H]	98.9
bromo	COCCCCCBr	COC[CH]CCCBr + [H]	99.3
methylsulfonyl	COCCCCCS(C)(=O)=O	COC[CH]CCCS(C)(=O)=O + [H]	99.3
formyl	COCCCCCC=O	COC[CH]CCCC=O + [H]	99.4
ethyl	CCCCCCCOC	CCCCC[CH]COC + [H]	99.5
nitro	COCCCCC[N+](=O)[O-]	COC[CH]CCC[N+](=O)[O-] + [H]	99.5
aminomethyl	COCCCCCCN	COC[CH]CCCCN + [H]	99.7
acetyl	COCCCCCC(C)=O	COC[CH]CCCC(C)=O + [H]	99.7
carboxy	COCCCCCC(=O)O	COC[CH]CCCC(=O)O + [H]	99.8
H	CCCCCOC	CCC[CH]COC + [H]	99.9
phenyl	COCCCCCc1ccccc1	COC[CH]CCCc1ccccc1 + [H]	99.9
dimethylamino	COCCCCCN(C)C	COC[CH]CCCN(C)C + [H]	100.0
methylthio	COCCCCCSC	COC[CH]CCCSC + [H]	100.1
trifluoromethyl	COCCCCCC(F)(F)F	COC[CH]CCCC(F)(F)F + [H]	100.1
tert-butyl	COCCCCCC(C)(C)C	COC[CH]CCCC(C)(C)C + [H]	100.2
methoxy	COCCCCCOC	COC[CH]CCCOC + [H]	100.2
vinyl	C=CCCCCCOC	C=CCCC[CH]COC + [H]	100.3

## Hydration of the carbonyl group with O

substituent	molecule	product	reaction enthalpy (kcal/mol)
carbamoyl	COC(O)C(=O)CC(N)=O	COC(O)C(O)(O)CC(N)=O	-12.3
hydroxy	COC(O)C(=O)CO	COC(O)C(O)(O)CO	-9.7
2-thienyl	COC(O)C(=O)Cc1cccs1	COC(O)C(O)(O)Cc1cccs1	-9.4
H	COC(O)C(C)=O	COC(O)C(C)(O)O	-8.6
dihydroxyboryl	COC(O)C(=O)CB(O)O	COC(O)C(O)(O)CB(O)O	-6.6
isopropyl	COC(O)C(=O)CC(C)C	COC(O)C(O)(O)CC(C)C	-5.8
tert-butyl	COC(O)C(=O)CC(C)(C)C	COC(O)C(O)(O)CC(C)(C)C	-4.6